**Calculated geometry (gas phase, Å, at the energy minimum)**

CS[C@H]1CC[C@H]2CC[C@H](OCNN)C[C@@H]2C1, C12H24N2OS

Rotational constants (GHz): 1.038, 0.186, 0.166

40
CS[C@H]1CC[C@H]2CC[C@H](OCNN)C[C@@H]2C1 C12H24N2OS
H 0.2313 1.7990 2.1902
S -3.0873 -2.7143 -1.8994
N 3.4344 3.4522 -0.9188
H 1.9757 1.6242 2.3378
H -0.2794 -3.0646 -0.8430
H -1.2417 -0.8173 -2.1686
C -0.2011 -0.2843 -0.3545
H 3.0222 4.9012 -2.2004
C -2.0977 -1.9891 -0.5698
H 2.1242 1.2169 -0.1132
H 0.6689 -2.6847 1.2923
C -1.4772 -0.6938 -1.1081
C -0.3393 -2.2772 1.1852
C 2.6444 3.6074 0.2687
C -1.0072 -2.9086 -0.0438
H -3.4178 -4.6733 -0.5128
H 3.6726 2.4836 -1.0755
C -0.2552 -0.7430 1.1032
H -2.2164 0.1070 -1.0441
H 1.8455 -0.7120 1.5094
O 1.3204 3.1018 0.1736
H 3.1840 3.1329 1.0922
H 2.5266 4.6695 0.4737
H -4.6404 -3.4162 -0.1966
C 1.1034 1.2874 1.7749
N 2.7912 3.9221 -2.1015
H -1.1627 -0.3108 1.5435
C 1.2279 1.6888 0.3136
H -0.8605 1.7449 -0.0685
H -2.7881 -1.7524 0.2454
C -4.0512 -3.9134 -0.9650
H -1.4090 -3.8895 0.2100
H 0.8522 -0.5179 2.9401
H -0.8840 -2.5586 2.0887
C 0.0154 1.2222 -0.4656
H 1.7848 3.8500 -1.9857
H 0.6572 -0.7865 -0.8182
H -4.7255 -4.3952 -1.6688
H 0.1169 1.5149 -1.5131
C 0.9428 -0.2233 1.8925

CS[C@H]1CC[C@H]2CC[C@@H](OCNN)C[C@@H]2C1, C12H24N2OS

Rotational constants (GHz): 0.975, 0.200, 0.186

40
CS[C@H]1CC[C@H]2CC[C@@H](OCNN)C[C@@H]2C1 C12H24N2OS
H 1.9136 -1.1654 -0.5784
H 0.3550 -0.6994 1.9861
H 0.2019 -2.6834 -0.2686
S -4.1742 -0.8732 1.1147
N 3.4209 2.0864 -3.6416
C 1.8620 -0.9093 0.4824
H -0.3864 0.0492 -0.8435
C 2.5553 0.4301 0.6980
H -2.4370 0.7991 -0.0134
H 3.5859 0.3906 0.3437
H 0.4000 2.3529 -2.3109
H -0.1734 2.3960 -0.0845
H -2.2860 -3.0482 0.5105
C 1.4914 2.3434 -2.2505
C 1.8197 1.5448 -0.0250
H -4.3035 -3.2556 1.5326
O 1.9396 1.2821 -1.4189
C -1.7980 0.3649 0.7609
C -2.3704 -0.9919 1.1894
C -1.7860 -2.0977 0.3250
C 0.3954 -0.8821 0.9038
H -0.1174 -2.9104 1.4372
H 3.7633 1.6334 -2.8005
N 2.0016 2.1993 -3.5746
H -1.8333 1.0478 1.6124
H -4.2173 -2.3160 3.0438
H 2.5828 0.6724 1.7637
H 0.3558 1.8484 1.4922
H -2.1102 -1.1839 2.2347
C -0.2821 -2.2297 0.5992
H -5.7162 -2.3596 2.1030
H 2.2990 2.5091 0.1891
H 2.3866 -1.6977 1.0268
H -1.9688 -1.8450 -0.7217
C 0.3646 1.5944 0.4272
H 3.7971 3.0238 -3.6736
H 1.8393 3.2947 -1.8325
H 1.6186 1.3698 -4.0054
C -4.6308 -2.3497 2.0374
C -0.3582 0.2654 0.2299